Calculated bond strengths (isolated molecules, 298.15 K, machine-learned potential, ±0.5 kcal/mol)

NC(=O)c1ncc(-c2ccccc2)cn1

bond	radicals formed	bond dissociation enthalpy (kcal/mol)
C-N	[NH2] + O=[C]c1ncc(-c2ccccc2)cn1	102.1
C-C	N[C]=O + [c]1ncc(-c2ccccc2)cn1	96.8
C-C	NC(=O)c1nc[c]cn1 + [c]1ccccc1	120.3
N-H	[NH]C(=O)c1ncc(-c2ccccc2)cn1 + [H]	115.3
C-H	NC(=O)c1n[c]c(-c2ccccc2)cn1 + [H]	106.3
C-H	NC(=O)c1ncc(-c2[c]cccc2)cn1 + [H]	112.7
C-H	NC(=O)c1ncc(-c2c[c]ccc2)cn1 + [H]	113.0
C-H	NC(=O)c1ncc(-c2cc[c]cc2)cn1 + [H]	113.2

CC#CC(N)(C#N)CCCO

bond	radicals formed	bond dissociation enthalpy (kcal/mol)
C-C	[CH3] + [C]#CC(N)(C#N)CCCO	127.4
C-C	[C]#CC + N#C[C](N)CCCO	104.4
C-N	CC#C[C](C#N)CCCO + [NH2]	67.3
C-C	CC#C[C](N)CCCO + [C]#N	98.0
C-C	CC#C[C](N)C#N + [CH2]CCO	66.9
C-C	[CH2]C(N)(C#N)C#CC + [CH2]CO	93.9
C-C	[CH2]CC(N)(C#N)C#CC + [CH2]O	88.1
C-O	[CH2]CCC(N)(C#N)C#CC + [OH]	96.2
C-H	[CH2]C#CC(N)(C#N)CCCO + [H]	92.1
N-H	CC#CC([NH])(C#N)CCCO + [H]	104.1
C-H	CC#CC(N)(C#N)[CH]CCO + [H]	99.9
C-H	CC#CC(N)(C#N)C[CH]CO + [H]	98.3
C-H	CC#CC(N)(C#N)CC[CH]O + [H]	93.3
O-H	CC#CC(N)(C#N)CCC[O] + [H]	106.0

c1nc2cnnnc2o1

bond	radicals formed	bond dissociation enthalpy (kcal/mol)
C-H	[c]1nc2cnnnc2o1 + [H]	119.1
C-H	[c]1nnnc2ocnc12 + [H]	109.0

CCCOS(=O)(=O)OC

bond	radicals formed	bond dissociation enthalpy (kcal/mol)
C-C	[CH3] + [CH2]COS(=O)(=O)OC	91.8
C-C	[CH2]C + [CH2]OS(=O)(=O)OC	92.0
C-O	[CH2]CC + COS([O])(=O)=O	90.6
O-S	CCC[O] + CO[S](=O)=O	85.7
O-S	CCCO[S](=O)=O + C[O]	85.1
C-O	CCCOS([O])(=O)=O + [CH3]	87.6
C-H	[CH2]CCOS(=O)(=O)OC + [H]	102.1
C-H	C[CH]COS(=O)(=O)OC + [H]	99.8
C-H	CC[CH]OS(=O)(=O)OC + [H]	99.9
C-H	[CH2]OS(=O)(=O)OCCC + [H]	101.3

Clc1ccc(C2=NNCC2)cc1

bond	radicals formed	bond dissociation enthalpy (kcal/mol)
C-Cl	[Cl] + [c]1ccc(C2=NNCC2)cc1	97.3
C-C	Clc1cc[c]cc1 + [C]1=NNCC1	121.3
C-H	Clc1[c]cc(C2=NNCC2)cc1 + [H]	114.5
C-H	Clc1c[c]c(C2=NNCC2)cc1 + [H]	112.6
N-H	Clc1ccc(C2=N[N]CC2)cc1 + [H]	82.9
C-H	Clc1ccc(C2=NN[CH]C2)cc1 + [H]	88.6
C-H	Clc1ccc(C2=NNC[CH]2)cc1 + [H]	82.7

CC(=O)NC1C=C1

bond	radicals formed	bond dissociation enthalpy (kcal/mol)
C-C	[CH3] + O=[C]NC1C=C1	87.3
C-N	C[C]=O + [NH]C1C=C1	90.6
C-N	CC([NH])=O + [CH]1C=C1	97.9
C-H	[CH2]C(=O)NC1C=C1 + [H]	98.4
N-H	CC(=O)[N]C1C=C1 + [H]	101.4
C-H	CC(=O)N[C]1C=C1 + [H]	99.3
C-H	CC(=O)NC1[C]=C1 + [H]	104.5